Acidities of CN(C[N+](=O)[O-])N=O, calculated (gas phase, 298.15 K, ±1.9 kJ/mol)

ion formed: atom | deprotonation enthalpy (kJ/mol)
CN([CH-][N+](=O)[O-])N=O: C | 1429.7